**Bond lengths and angles of C=C(/C=C\c1ccc(C#N)cc1)C(C)C, computed (isolated molecules, atoms numbered as in the SMILES, hydrogens last)**

bond,length (Å)
C1=C2,1.337
C2-C3,1.477
C3=C4,1.342
C4-C5,1.473
C5:C6,1.399
C6:C7,1.384
C7:C8,1.397
C8-C9,1.434
C9#N10,1.158
C8:C11,1.395
C11:C12,1.387
C2-C13,1.513
C13-C14,1.520
C13-C15,1.530
C12:C5,1.397
C1-H16,1.080
C1-H17,1.081
C3-H18,1.086
C4-H19,1.084
C6-H20,1.080
C7-H21,1.080
C11-H22,1.080
C12-H23,1.082
C13-H24,1.096
C14-H25,1.091
C14-H26,1.089
C14-H27,1.089
C15-H28,1.090
C15-H29,1.090
C15-H30,1.092

angle,value (degrees)
C1-C2-C3,120.9
C1-C2-C13,124.0
C3-C2-C13,115.0
C2-C3-C4,128.4
C3-C4-C5,127.7
C4-C5-C6,122.0
C4-C5-C12,119.3
C6-C5-C12,118.6
C5-C6-C7,120.8
C6-C7-C8,119.9
C7-C8-C9,120.0
C7-C8-C11,120.0
C9-C8-C11,120.0
C8-C9-N10,179.9